Reaction enthalpies from bond strengths (calculated, gas phase, 298.15 K, bond dissociation enthalpies in kJ/mol, machine-learned potential, ±2 kJ/mol)

c1ncc(C2CCC2)s1 + water (O) -> Oc1cncs1 + cyclobutane (C1CCC1); broken C-C in c1ncc(C2CCC2)s1 463.1, O-H in water (O) 496.4; formed C-O in Oc1cncs1 462.1, C-H in cyclobutane (C1CCC1) 417.6; ΔH 959.5 - 879.7 = 79.8 kJ/mol